Computed bond lengths and angles (isolated molecules, atoms numbered as in the SMILES, hydrogens last)

O=C(/C=C/Br)CC(F)F

bond	length (Å)
O1=C2	1.213
C2-C3	1.485
C3=C4	1.332
C4-Br5	1.867
C2-C6	1.513
C6-C7	1.504
C7-F8	1.360
C7-F9	1.357

angle	value (degrees)
O1-C2-C3	122.6
O1-C2-C6	121.7
C3-C2-C6	115.7
C2-C3-C4	119.4
C3-C4-Br5	123.0
C2-C6-C7	112.4
C6-C7-F8	109.3
C6-C7-F9	109.5
F8-C7-F9	107.1

COC(=O)c1ccc2cnnc(Sc3cccnc3)c2c1

bond	length (Å)
C1-O2	1.433
O2-C3	1.338
C3=O4	1.206
C3-C5	1.490
C5:C6	1.411
C6:C7	1.372
C7:C8	1.410
C8:C9	1.422
C9:N10	1.305
N10:N11	1.369
N11:C12	1.306
C12-S13	1.768
S13-C14	1.764
C14:C15	1.391
C15:C16	1.385
C16:C17	1.391
C17:N18	1.334
N18:C19	1.334
C12:C20	1.434
C20:C21	1.408
C21:C5	1.378
C20:C8	1.402
C19:C14	1.392

angle	value (degrees)
C1-O2-C3	114.3
O2-C3-O4	123.8
O2-C3-C5	112.4
O4-C3-C5	123.8
C3-C5-C6	117.4
C3-C5-C21	121.7
C6-C5-C21	120.8
C5-C6-C7	120.2
C6-C7-C8	119.7
C7-C8-C9	123.2
C7-C8-C20	120.0
C9-C8-C20	116.7
C8-C9-N10	124.3
C9-N10-N11	119.3

C=C[C@@H]1[C@@H](NC)CCC[C@@H]1S(N)(=O)=O

bond	length (Å)
C1=C2	1.333
C2-C3	1.501
C3-C4	1.546
C4-N5	1.459
N5-C6	1.456
C4-C7	1.527
C7-C8	1.526
C8-C9	1.527
C9-C10	1.524
C10-S11	1.777
S11-N12	1.648
S11=O13	1.431
S11=O14	1.431
C10-C3	1.536

angle	value (degrees)
C1-C2-C3	123.1
C2-C3-C4	110.9
C2-C3-C10	114.5
C4-C3-C10	107.9
C3-C4-N5	109.6
C3-C4-C7	111.1
N5-C4-C7	109.4
C4-N5-C6	113.9
C4-C7-C8	112.3
C7-C8-C9	111.1
C8-C9-C10	109.3
C9-C10-S11	112.6
C9-C10-C3	113.4
S11-C10-C3	112.5

C=C[C@@H]1[C@@H](NC)CCC[C@H]1S(N)(=O)=O

bond	length (Å)
C1=C2	1.333
C2-C3	1.500
C3-C4	1.542
C4-N5	1.455
N5-C6	1.455
C4-C7	1.523
C7-C8	1.520
C8-C9	1.522
C9-C10	1.529
C10-S11	1.791
S11-N12	1.647
S11=O13	1.431
S11=O14	1.431
C10-C3	1.537

angle	value (degrees)
C1-C2-C3	124.3
C2-C3-C4	109.6
C2-C3-C10	112.7
C4-C3-C10	109.6
C3-C4-N5	108.8
C3-C4-C7	111.1
N5-C4-C7	110.2
C4-N5-C6	113.7
C4-C7-C8	111.7
C7-C8-C9	110.8
C8-C9-C10	110.0
C9-C10-S11	107.5
C9-C10-C3	111.9
S11-C10-C3	111.9

C=C[C@@H]1[C@H](NC)CCC[C@@H]1S(N)(=O)=O

bond	length (Å)
C1=C2	1.335
C2-C3	1.501
C3-C4	1.554
C4-N5	1.452
N5-C6	1.455
C4-C7	1.525
C7-C8	1.525
C8-C9	1.527
C9-C10	1.524
C10-S11	1.791
S11-N12	1.633
S11=O13	1.428
S11=O14	1.427
C10-C3	1.536

angle	value (degrees)
C1-C2-C3	123.6
C2-C3-C4	110.8
C2-C3-C10	114.4
C4-C3-C10	107.7
C3-C4-N5	114.6
C3-C4-C7	111.4
N5-C4-C7	109.4
C4-N5-C6	114.4
C4-C7-C8	112.2
C7-C8-C9	111.7
C8-C9-C10	109.3
C9-C10-S11	112.6
C9-C10-C3	113.3
S11-C10-C3	113.1

C=C[C@H]1[C@@H](NC)CCC[C@@H]1S(N)(=O)=O

bond	length (Å)
C1=C2	1.333
C2-C3	1.499
C3-C4	1.544
C4-N5	1.461
N5-C6	1.456
C4-C7	1.531
C7-C8	1.524
C8-C9	1.524
C9-C10	1.532
C10-S11	1.788
S11-N12	1.644
S11=O13	1.431
S11=O14	1.431
C10-C3	1.537

angle	value (degrees)
C1-C2-C3	123.3
C2-C3-C4	110.0
C2-C3-C10	114.9
C4-C3-C10	109.2
C3-C4-N5	110.4
C3-C4-C7	110.2
N5-C4-C7	114.2
C4-N5-C6	113.4
C4-C7-C8	111.3
C7-C8-C9	111.3
C8-C9-C10	111.1
C9-C10-S11	107.1
C9-C10-C3	110.8
S11-C10-C3	112.1